Proton affinities, calculated (isolated molecules, 298.15 K, machine-learned potential, ±0.02 eV)

C=CCc1ccnc(C(=O)O)n1

ion formed	atom	proton affinity (eV)
C=CCc1ccnc(C(=O)O)[nH+]1	N	9.526
C=CCc1cc[nH+]c(C(=O)O)n1	N	9.416
C=CCc1ccnc(C(O)=[OH+])n1	O	8.951

C=C(C)C(O)(C#N)CN

ion formed	atom	proton affinity (eV)
C=C(C)C(O)(C#N)C[NH3+]	N	9.265
C=C(C)C(O)(C#[NH+])CN	N	8.353